# Vibrations, calculated (gas phase, harmonic)

## Cc1ccccc1C(F)(F)C(=O)CNS(=O)(=O)c1ccccc1, C16H15F2NO3S

Harmonic vibrations (cm^-1): 16, 25, 40, 46, 71, 82, 99, 113, 157, 173, 180, 188, 219, 220, 233, 255, 306, 318, 325, 350, 354, 385, 407, 419, 457, 462, 484, 497, 526, 545, 552, 567, 590, 622, 628, 636, 674, 701, 730, 735, 761, 769, 779, 817, 860, 886, 888, 934, 946, 974, 995, 1004, 1007, 1012, 1016, 1022, 1045, 1066, 1067, 1077, 1099, 1120, 1124, 1156, 1176, 1178, 1182, 1197, 1208, 1224, 1235, 1258, 1280, 1322, 1325, 1326, 1346, 1362, 1404, 1427, 1460, 1478, 1479, 1484, 1498, 1507, 1516, 1530, 1626, 1631, 1637, 1654, 1798, 3054, 3058, 3104, 3126, 3144, 3175, 3184, 3191, 3198, 3202, 3204, 3211, 3214, 3217, 3538
Zero-point energy: 180.7 kcal/mol
Entropy at 298.15 K (vibrations below 60 cm^-1 counted as 60): 618.0 J/(mol K)
Rotational constants (GHz): 0.356, 0.227, 0.190

## OCNc1ccc(B(O)O)c2nc(O)ccc12, C10H11BN2O4

Harmonic vibrations (cm^-1): 54, 56, 74, 98, 118, 157, 159, 184, 256, 294, 314, 321, 343, 370, 415, 439, 477, 488, 501, 520, 530, 556, 564, 571, 655, 673, 697, 729, 731, 735, 803, 807, 836, 853, 867, 924, 984, 990, 1007, 1012, 1039, 1044, 1082, 1119, 1135, 1161, 1181, 1213, 1235, 1258, 1282, 1307, 1328, 1381, 1392, 1395, 1423, 1428, 1440, 1453, 1505, 1517, 1528, 1564, 1636, 1645, 1662, 3063, 3140, 3178, 3197, 3207, 3228, 3537, 3597, 3791, 3820, 3863
Zero-point energy: 136.0 kcal/mol
Entropy at 298.15 K (vibrations below 60 cm^-1 counted as 60): 506.1 J/(mol K)
Rotational constants (GHz): 0.600, 0.383, 0.249

## CC(=O)[C@H]1CCC[C@@H](Br)O1, C7H11BrO2

Harmonic vibrations (cm^-1): 62, 80, 94, 136, 191, 214, 288, 337, 381, 402, 438, 503, 540, 561, 642, 698, 782, 836, 881, 909, 916, 967, 1013, 1047, 1071, 1081, 1117, 1141, 1185, 1198, 1236, 1277, 1302, 1351, 1367, 1377, 1387, 1396, 1399, 1412, 1472, 1474, 1484, 1485, 1506, 1775, 3026, 3040, 3045, 3053, 3063, 3110, 3116, 3122, 3132, 3152, 3177
Zero-point energy: 109.3 kcal/mol
Entropy at 298.15 K (vibrations below 60 cm^-1 counted as 60): 422.4 J/(mol K)
Rotational constants (GHz): 1.212, 0.922, 0.682